**Bond strengths, computed (gas phase, 298.15 K, ±0.4 kcal/mol)**

**CN=CCC1CO1**

| bond | radicals formed | bond dissociation enthalpy (kcal/mol) |
| --- | --- | --- |
| C-N | [CH3] + [N]=CCC1CO1 | 74.5 |
| C-C | [CH]=NC + [CH2]C1CO1 | 87.4 |
| C-C | [CH2]C=NC + [CH]1CO1 | 84.7 |
| C-H | [CH2]N=CCC1CO1 + [H] | 89.0 |
| C-H | CN=[C]CC1CO1 + [H] | 96.9 |
| C-H | CN=C[CH]C1CO1 + [H] | 86.6 |
| C-H | CN=CC[C]1CO1 + [H] | 103.2 |
| C-H | CN=CCC1[CH]O1 + [H] | 104.1 |

**CN=CCC=O**

| bond | radicals formed | bond dissociation enthalpy (kcal/mol) |
| --- | --- | --- |
| C-N | [CH3] + [N]=CCC=O | 75.1 |
| C-C | [CH]=NC + [CH2]C=O | 82.1 |
| C-C | [CH2]C=NC + [CH]=O | 71.5 |
| C-H | [CH2]N=CCC=O + [H] | 89.2 |
| C-H | CN=[C]CC=O + [H] | 96.8 |
| C-H | CN=C[CH]C=O + [H] | 84.0 |
| C-H | CN=CC[C]=O + [H] | 89.3 |

**CN=CCCC#N**

| bond | radicals formed | bond dissociation enthalpy (kcal/mol) |
| --- | --- | --- |
| C-N | [CH3] + [N]=CCCC#N | 76.1 |
| C-C | [CH]=NC + [CH2]CC#N | 91.9 |
| C-C | [CH2]C=NC + [CH2]C#N | 73.0 |
| C-C | [CH2]CC=NC + [C]#N | 122.4 |
| C-H | [CH2]N=CCCC#N + [H] | 89.5 |
| C-H | CN=[C]CCC#N + [H] | 97.4 |
| C-H | CN=C[CH]CC#N + [H] | 89.5 |
| C-H | CN=CC[CH]C#N + [H] | 94.9 |

**CN=CCCC(=O)O**

| bond | radicals formed | bond dissociation enthalpy (kcal/mol) |
| --- | --- | --- |
| C-N | [CH3] + [N]=CCCC(=O)O | 75.3 |
| C-C | [CH]=NC + [CH2]CC(=O)O | 90.9 |
| C-C | [CH2]C=NC + [CH2]C(=O)O | 76.0 |
| C-C | [CH2]CC=NC + O=[C]O | 94.6 |
| C-O | CN=CCC[C]=O + [OH] | 109.6 |
| C-H | [CH2]N=CCCC(=O)O + [H] | 90.2 |
| C-H | CN=[C]CCC(=O)O + [H] | 97.4 |
| C-H | CN=C[CH]CC(=O)O + [H] | 87.5 |
| C-H | CN=CC[CH]C(=O)O + [H] | 95.0 |
| O-H | CN=CCCC([O])=O + [H] | 109.3 |

**CN=CCCC(C)=O**

| bond | radicals formed | bond dissociation enthalpy (kcal/mol) |
| --- | --- | --- |
| C-N | [CH3] + CC(=O)CCC=[N] | 75.7 |
| C-C | [CH]=NC + [CH2]CC(C)=O | 91.8 |
| C-C | [CH2]C=NC + [CH2]C(C)=O | 75.0 |
| C-C | [CH2]CC=NC + C[C]=O | 86.3 |
| C-C | CN=CCC[C]=O + [CH3] | 85.7 |
| C-H | [CH2]N=CCCC(C)=O + [H] | 90.5 |
| C-H | CN=[C]CCC(C)=O + [H] | 98.3 |
| C-H | CN=C[CH]CC(C)=O + [H] | 89.2 |
| C-H | CN=CC[CH]C(C)=O + [H] | 93.6 |
| C-H | [CH2]C(=O)CCC=NC + [H] | 96.9 |

**CN=CCCN**

| bond | radicals formed | bond dissociation enthalpy (kcal/mol) |
| --- | --- | --- |
| C-N | [CH3] + [N]=CCCN | 74.7 |
| C-C | [CH]=NC + [CH2]CN | 91.5 |
| C-C | [CH2]C=NC + [CH2]N | 72.5 |
| C-N | [CH2]CC=NC + [NH2] | 87.6 |
| C-H | [CH2]N=CCCN + [H] | 89.5 |
| C-H | CN=[C]CCN + [H] | 97.0 |
| C-H | CN=C[CH]CN + [H] | 89.2 |
| C-H | CN=CC[CH]N + [H] | 92.9 |
| N-H | CN=CCC[NH] + [H] | 100.9 |

**CN=CCN(C)C**

| bond | radicals formed | bond dissociation enthalpy (kcal/mol) |
| --- | --- | --- |
| C-N | [CH3] + CN(C)CC=[N] | 73.9 |
| C-C | [CH]=NC + [CH2]N(C)C | 81.3 |
| C-N | [CH2]C=NC + C[N]C | 68.0 |
| C-N | C[N]CC=NC + [CH3] | 78.9 |
| C-H | [CH2]N=CCN(C)C + [H] | 88.9 |
| C-H | CN=[C]CN(C)C + [H] | 96.5 |
| C-H | CN=C[CH]N(C)C + [H] | 79.0 |
| C-H | [CH2]N(C)CC=NC + [H] | 92.8 |

**CN=CCNC(C)=O**

| bond | radicals formed | bond dissociation enthalpy (kcal/mol) |
| --- | --- | --- |
| C-N | [CH3] + CC(=O)NCC=[N] | 77.2 |
| C-C | [CH]=NC + [CH2]NC(C)=O | 85.5 |
| C-N | [CH2]C=NC + CC([NH])=O | 86.3 |
| C-N | CN=CC[NH] + C[C]=O | 97.9 |
| C-C | CN=CCN[C]=O + [CH3] | 88.8 |
| C-H | [CH2]N=CCNC(C)=O + [H] | 89.8 |
| C-H | CN=[C]CNC(C)=O + [H] | 99.0 |
| C-H | CN=C[CH]NC(C)=O + [H] | 79.7 |
| N-H | CN=CC[N]C(C)=O + [H] | 111.1 |
| C-H | [CH2]C(=O)NCC=NC + [H] | 98.5 |